## Bond dissociation enthalpies of COC=CC1CC1P(C)C, computed (gas phase, 298.15 K, ±2 kJ/mol)

| bond | radicals formed | bond dissociation enthalpy (kJ/mol) |
| --- | --- | --- |
| C-C | [CH]=COC + CP(C)C1[CH]C1 | 463 |
| C-H | CO[C]=CC1CC1P(C)C + [H] | 460 |
| C-H | COC=CC1[CH]C1P(C)C + [H] | 455 |
| C-H | COC=[C]C1CC1P(C)C + [H] | 451 |
| C-O | C[O] + [CH]=CC1CC1P(C)C | 420 |
| C-H | COC=CC1C[C]1P(C)C + [H] | 419 |
| C-H | [CH2]OC=CC1CC1P(C)C + [H] | 411 |
| C-H | [CH2]P(C)C1CC1C=COC + [H] | 409 |
| C-H | COC=C[C]1CC1P(C)C + [H] | 398 |
| C-P | COC=CC1[CH]C1 + C[P]C | 350 |
| C-P | COC=CC1CC1[P]C + [CH3] | 313 |
| C-O | [CH3] + CP(C)C1CC1C=C[O] | 241 |